Computed electron affinities of radicals (isolated molecules, 298.15 K, ±0.5 kcal/mol):

radical: anion, electron affinity (kcal/mol)
C#CC1CCCC(C[NH])C1: C#CC1CCCC(C[NH-])C1, 22.0
C[Si](C)(C)C1=CC=C(c2ccncc2)[N]1: C[Si](C)(C)c1ccc(-c2ccncc2)[n-]1, 65.3
[C]#CC1CCCC(CN)C1: [C-]#CC1CCCC(CN)C1, 70.3